## Heats of reaction, calculated (gas phase, 298.15 K, from a machine-learned potential, ±3 kJ/mol)

{"reaction": "Cc1ncc(C=NO)cn1 + methane (C) ⇌ C=NO + Cc1cnc(C)nc1", "heat_of_reaction_kj_per_mol": 30.2, "delta_g_kj_per_mol": 20.5, "log10_k": -3.6}